## Computed reaction thermochemistry (gas phase, 298.15 K, ±0.6 kcal/mol)

reaction	type	ΔH (kcal/mol)
CCc1nc(N)cs1 + ClCl → CCc1nc(N)c(Cl)s1 + Cl	chlorination of the aromatic ring	-25.7
CCc1nc(N)cs1 + O[N+](=O)[O-] → CCc1nc(N)c([N+](=O)[O-])s1 + O	nitration of the aromatic ring with nitric acid	-32.5
CCc1nc(N)cs1 + C → CC + Cc1nc(N)cs1	exchange of groups with methane	2.9
CCc1nc(N)cs1 + ClCl → Nc1csc(CCCl)n1 + Cl	chlorination of a saturated carbon	-28.3
O=C(CCO)OCF + O → O=C(O)CCO + OCF	hydrolysis of the C(=O)-O bond	-0.5
O=C(CCO)OCF + ClCl → O=C(CC(O)Cl)OCF + Cl	chlorination of a saturated carbon	-33.2
O=C(CCO)OCF + ClCl → O=C(CCO)OC(F)Cl + Cl	chlorination of a saturated carbon	-28.3
O=C(CCO)OCF → O=CCC(=O)OCF + [H][H]	loss of hydrogen from the alcohol	21.4
COC1CN(C)CCO1 + ClCl → COC1CN(CCl)CCO1 + Cl	chlorination of a saturated carbon	-33.9
COC1CN(C)CCO1 + ClCl → COC1CN(C)C(Cl)CO1 + Cl	chlorination of a saturated carbon	-31.8
CC(=O)C(=O)CCC#N + C → CC(C)=O + N#CCCC=O	exchange of groups with methane	4.5
CC(=O)C(=O)CCC#N + [H][H] → CC(=O)C(O)CCC#N	hydrogenation of the C=O bond	-20.4
CC(=O)C(=O)CCC#N + [H][H] → CC(O)C(=O)CCC#N	hydrogenation of the C=O bond	-18.8
CC(=O)C(=O)CCC#N + CO → COC(C)(O)C(=O)CCC#N	addition of methanol to the carbonyl group	-12.5
C#Cc1cc[nH]c1 + C → C#C + Cc1cc[nH]c1	exchange of groups with methane	9.5
C#Cc1cc[nH]c1 + ClCl → C#Cc1c[nH]c(Cl)c1 + Cl	chlorination of the aromatic ring	-26.6
C#Cc1cc[nH]c1 + O[N+](=O)[O-] → C#Cc1c[nH]cc1[N+](=O)[O-] + O	nitration of the aromatic ring with nitric acid	-27.4
C#Cc1cc[nH]c1 + ClCl → C#Cc1cc[nH]c1Cl + Cl	chlorination of the aromatic ring	-26.7
C=CC1CCCC(O)N1 + Cl → OC1CCCC(CCCl)N1	addition of hydrogen chloride to the C=C bond	-14.4
C=CC1CCCC(O)N1 → C=CC1CCC=CN1 + O	loss of water	10.8
C=CC1CCCC(O)N1 + O → CC(O)C1CCCC(O)N1	addition of water to the C=C bond	-13.8
C=CC1CCCC(O)N1 + C=CC=C → OC1CCCC(C2CC=CCC2)N1	Diels-Alder reaction with 1,3-butadiene	-38.7